Bond strengths, calculated (isolated molecules, 298.15 K, ±0.5 kcal/mol)

C#Cc1ccc(S)s1

bond: radicals formed; bond dissociation enthalpy (kcal/mol)
C-C: [C]#C + Sc1cc[c]s1; 143.4
C-S: C#Cc1cc[c]s1 + [SH]; 91.6
C-H: [C]#Cc1ccc(S)s1 + [H]; 125.0
C-H: C#Cc1[c]cc(S)s1 + [H]; 116.4
C-H: C#Cc1c[c]c(S)s1 + [H]; 116.5
S-H: C#Cc1ccc([S])s1 + [H]; 73.8

C=Cc1ccc(Br)s1

C-C: [CH]=C + Brc1cc[c]s1; 122.0
C-Br: C=Cc1cc[c]s1 + [Br]; 83.7
C-H: [CH]=Cc1ccc(Br)s1 + [H]; 111.7
C-H: C=[C]c1ccc(Br)s1 + [H]; 101.7
C-H: C=Cc1[c]cc(Br)s1 + [H]; 115.5
C-H: C=Cc1c[c]c(Br)s1 + [H]; 116.9

C=Cc1ccc(C#N)s1

C-C: [CH]=C + N#Cc1cc[c]s1; 122.3
C-C: C=Cc1cc[c]s1 + [C]#N; 137.1
C-H: [CH]=Cc1ccc(C#N)s1 + [H]; 111.8
C-H: C=[C]c1ccc(C#N)s1 + [H]; 100.8
C-H: C=Cc1[c]cc(C#N)s1 + [H]; 116.4
C-H: C=Cc1c[c]c(C#N)s1 + [H]; 117.1

C=Cc1ccc(S)s1

C-C: [CH]=C + Sc1cc[c]s1; 121.2
C-S: C=Cc1cc[c]s1 + [SH]; 91.8
C-H: [CH]=Cc1ccc(S)s1 + [H]; 111.8
C-H: C=[C]c1ccc(S)s1 + [H]; 101.4
C-H: C=Cc1[c]cc(S)s1 + [H]; 115.5
C-H: C=Cc1c[c]c(S)s1 + [H]; 116.3
S-H: C=Cc1ccc([S])s1 + [H]; 72.5

C=Cc1ccc(SC)s1

C-C: [CH]=C + CSc1cc[c]s1; 121.0
C-S: C=Cc1cc[c]s1 + C[S]; 90.9
C-S: C=Cc1ccc([S])s1 + [CH3]; 59.8
C-H: [CH]=Cc1ccc(SC)s1 + [H]; 111.8
C-H: C=[C]c1ccc(SC)s1 + [H]; 101.3
C-H: C=Cc1[c]cc(SC)s1 + [H]; 115.3
C-H: C=Cc1c[c]c(SC)s1 + [H]; 116.1
C-H: [CH2]Sc1ccc(C=C)s1 + [H]; 94.5

CC(=O)c1ccc(F)s1

C-C: [CH3] + O=[C]c1ccc(F)s1; 85.2
C-C: C[C]=O + Fc1cc[c]s1; 105.0
C-F: CC(=O)c1cc[c]s1 + [F]; 124.3
C-H: [CH2]C(=O)c1ccc(F)s1 + [H]; 96.8
C-H: CC(=O)c1[c]cc(F)s1 + [H]; 115.2
C-H: CC(=O)c1c[c]c(F)s1 + [H]; 117.8